Tautomers, calculated (isolated molecules, 298.15 K, from a machine-learned potential, ±1.4 kJ/mol):

tautomer A: tautomer B; ΔH (A to B) (kJ/mol); ΔG (A to B) (kJ/mol)
- O=C1N=C(O)CO1: Oc1coc(O)n1; 67; 66
- O=C1COC(O)=N1: Oc1coc(O)n1; 54; 53
- O=c1[nH]c(O)co1: Oc1coc(O)n1; 23; 25
- O=C1COC(=O)N1: Oc1coc(O)n1; 126; 126
- Oc1coc(=S)[nH]1: Oc1coc(S)n1; -10; -11
- OC1=NC(=S)OC1: Oc1coc(S)n1; 17; 14
- O=C1COC(=S)N1: Oc1coc(S)n1; 80; 78
- O=C1COC(S)=N1: Oc1coc(S)n1; 37; 36
- O=c1[nH]c(F)co1: Oc1nc(F)co1; 22; 24
- S=c1[nH]c(Br)co1: Sc1nc(Br)co1; 0; -1
- C#CC1=CSC(=CC)N1: C#Cc1csc(CC)n1; -87; -84
- C#Cc1csc(=N)[nH]1: C#Cc1csc(N)n1; -35; -34
- C#Cc1csc(=O)[nH]1: C#Cc1csc(O)n1; 34; 35